Geometry and vibrations, calculated (gas phase, Å, at the energy minimum):

O=C(Oc1ccccc1)c1cc2c(cn1)CCCC2, C16H15NO2

Harmonic vibrations (cm^-1): 19, 26, 48, 73, 77, 118, 158, 182, 208, 274, 298, 318, 349, 394, 417, 430, 440, 452, 500, 514, 554, 572, 605, 623, 662, 700, 716, 756, 762, 796, 812, 834, 841, 854, 880, 900, 915, 936, 945, 960, 965, 981, 1001, 1008, 1021, 1045, 1087, 1096, 1108, 1112, 1161, 1171, 1184, 1185, 1198, 1230, 1243, 1260, 1279, 1289, 1317, 1322, 1331, 1349, 1355, 1375, 1383, 1395, 1438, 1478, 1484, 1491, 1498, 1506, 1517, 1530, 1610, 1642, 1644, 1649, 1784, 3022, 3024, 3029, 3035, 3077, 3080, 3090, 3092, 3151, 3186, 3195, 3200, 3207, 3214, 3226
Zero-point energy: 726.6 kJ/mol
Entropy at 298.15 K (vibrations below 60 cm^-1 counted as 60): 524.0 J/(mol K)
Rotational constants (GHz): 1.530, 0.146, 0.137

34
O=C(Oc1ccccc1)c1cc2c(cn1)CCCC2 C16H15NO2
O -0.571 -2.296 -0.073
C 0.255 -1.452 -0.303
O 1.469 -1.690 -0.836
C 1.811 -3.005 -1.136
C 1.028 -3.795 -1.965
C 1.472 -5.073 -2.283
C 2.681 -5.547 -1.783
C 3.454 -4.736 -0.961
C 3.020 -3.457 -0.633
C 0.043 0.001 -0.018
C -1.188 0.382 0.493
C -1.427 1.724 0.783
C -0.395 2.631 0.543
C 0.803 2.135 0.020
N 1.040 0.859 -0.261
C -0.537 4.100 0.846
C -1.995 4.521 0.990
C -2.723 3.562 1.923
C -2.766 2.167 1.312
H 0.089 -3.421 -2.344
H 0.868 -5.699 -2.924
H 3.018 -6.542 -2.036
H 4.397 -5.095 -0.574
H 3.604 -2.804 -0.001
H -1.944 -0.373 0.660
H 1.617 2.823 -0.182
H -0.011 4.316 1.781
H -0.038 4.681 0.070
H -2.481 4.508 0.010
H -2.049 5.543 1.363
H -2.202 3.529 2.883
H -3.738 3.908 2.120
H -3.479 2.160 0.482
H -3.127 1.433 2.033

O=C(Oc1ccccc1)c1cc[nH]c1CCO, C13H13NO3

Harmonic vibrations (cm^-1): 21, 29, 51, 54, 75, 146, 156, 183, 192, 200, 280, 283, 334, 385, 402, 418, 450, 497, 521, 594, 610, 622, 650, 683, 699, 701, 738, 753, 791, 823, 841, 855, 877, 878, 917, 930, 964, 980, 1001, 1018, 1028, 1045, 1064, 1094, 1094, 1104, 1132, 1171, 1184, 1190, 1215, 1241, 1252, 1280, 1307, 1322, 1348, 1372, 1377, 1439, 1453, 1481, 1490, 1500, 1526, 1527, 1533, 1620, 1644, 1649, 1776, 3024, 3040, 3074, 3133, 3184, 3193, 3204, 3211, 3219, 3263, 3281, 3635, 3857
Zero-point energy: 630.3 kJ/mol
Entropy at 298.15 K (vibrations below 60 cm^-1 counted as 60): 519.8 J/(mol K)
Rotational constants (GHz): 1.259, 0.208, 0.191

30
O=C(Oc1ccccc1)c1cc[nH]c1CCO C13H13NO3
O 0.617 0.618 -0.889
C 0.055 -0.230 -0.241
O 0.520 -1.513 -0.136
C 1.695 -1.828 -0.806
C 1.777 -1.751 -2.189
C 2.952 -2.148 -2.814
C 4.027 -2.620 -2.065
C 3.924 -2.694 -0.681
C 2.754 -2.294 -0.044
C -1.167 -0.066 0.534
C -1.850 -1.063 1.294
C -2.935 -0.456 1.862
N -2.934 0.862 1.472
C -1.868 1.123 0.670
C -1.630 2.482 0.101
C -1.718 3.588 1.131
O -3.073 3.664 1.588
H 0.939 -1.379 -2.758
H 3.028 -2.089 -3.890
H 4.937 -2.928 -2.558
H 4.754 -3.061 -0.093
H 2.649 -2.343 1.030
H -1.563 -2.094 1.393
H -3.702 -0.843 2.508
H -3.567 1.584 1.773
H -0.644 2.486 -0.358
H -2.359 2.690 -0.687
H -1.049 3.379 1.969
H -1.425 4.535 0.675
H -3.145 4.390 2.209